Enthalpies of isomers of C9H9NS (computed, isolated molecules, 298.15 K, ±0.009 eV):

isomer: ΔH relative to the lowest isomer listed (eV)
CC#C/C=N/Cc1cccs1: 0.012
CC#C/C=N\Cc1cccs1: 0.000